Conformers of NC(=O)c1ccc(O[C@@H](CO)S(N)(=O)=O)cc1 (computed, gas phase, atoms numbered as in the SMILES, hydrogens last, from a machine-learned potential, ±0.4 kJ/mol)

conformer: shape | relative energy (kJ/mol)
1: H18-N1-C2-O3 10°; N1-C2-C4-C5 160°; C6-C7-O8-C9 27°; C7-O8-C9-C10 134°; O8-C9-C10-O11 63°; hydrogen bond N13-H···O11 2.16 Å | 0.00
2: H18-N1-C2-O3 158°; N1-C2-C4-C5 163°; C6-C7-O8-C9 -10°; C7-O8-C9-C10 90°; O8-C9-C10-O11 -164°; hydrogen bond O11-H···O14 2.10 Å | 0.36
3: H18-N1-C2-O3 -158°; N1-C2-C4-C5 19°; C6-C7-O8-C9 -5°; C7-O8-C9-C10 90°; O8-C9-C10-O11 54° | 2.03
4: H18-N1-C2-O3 159°; N1-C2-C4-C5 160°; C6-C7-O8-C9 118°; C7-O8-C9-C10 170°; O8-C9-C10-O11 -163°; hydrogen bond O11-H···O14 2.08 Å | 2.90
5: H18-N1-C2-O3 158°; N1-C2-C4-C5 163°; C6-C7-O8-C9 129°; C7-O8-C9-C10 134°; O8-C9-C10-O11 -63° | 4.12